**Isomers, computed (isolated molecules, 298.15 K)**

C9H18O (±1.9 kJ/mol):

| isomer | relative enthalpy (kJ/mol) |
| --- | --- |
| CC(=O)CCCCC(C)C | 0.0 |
| C[C@@H]1C[C@H](C(C)(C)C)CO1 | 22.9 |

C9H12O4 (±1 kJ/mol):

| isomer | relative enthalpy (kJ/mol) |
| --- | --- |
| CC(=O)O[C@@H](O)/C=C/C(=O)C1CC1 | 0.0 |
| CC(=O)O[C@@H](O)/C=C\C(=O)C1CC1 | 7.3 |

C18H31NO3 (±1.3 kJ/mol):

| isomer | relative enthalpy (kJ/mol) |
| --- | --- |
| C1CNCC[C@@H](CO[C@H]2C[C@@H]3OC[C@@H]3C[C@@H]3CCCO[C@@H]32)C1 | 0.0 |
| C1CNCC[C@@H](CO[C@H]2C[C@@H]3OC[C@H]3C[C@H]3CCCO[C@H]32)C1 | 18.4 |
| C1CNCC[C@@H](CO[C@@H]2C[C@H]3OC[C@@H]3C[C@@H]3CCCO[C@H]32)C1 | 21.8 |
| C1CNCC[C@@H](CO[C@@H]2C[C@@H]3OC[C@H]3C[C@@H]3CCCO[C@H]32)C1 | 30.2 |

C9H20BN2O3P (±1.1 kJ/mol):

| isomer | relative enthalpy (kJ/mol) |
| --- | --- |
| C[P@@](CC=O)[C@]1(NCB(O)O)CCCNC1 | 0.0 |
| C[P@@](CC=O)[C@@]1(NCB(O)O)CCCNC1 | 1.6 |

C16H16N4OS2 (±1.4 kJ/mol):

| isomer | relative enthalpy (kJ/mol) |
| --- | --- |
| N#Cc1cnc2cc([C@@H](/C=N/O)CC3CSCSC3)ccc2n1 | 0.0 |
| N#Cc1cnc2cc([C@@H](/C=N\O)CC3CSCSC3)ccc2n1 | 7.7 |

C18H27N3S2 (±1.4 kJ/mol):

| isomer | relative enthalpy (kJ/mol) |
| --- | --- |
| S[C@@]12NCCCN(Cc3ccc4c(c3)CCC4)[C@@H]1CSCCN2 | 0.0 |
| S[C@@]12NCCCN(Cc3ccc4c(c3)CCC4)[C@H]1CSCCN2 | 11.5 |

C9H12O (±0.8 kJ/mol):

| isomer | relative enthalpy (kJ/mol) |
| --- | --- |
| CC#C/C=C(\O)CC1CC1 | 0.0 |
| CC#C/C=C(/O)CC1CC1 | 12.9 |

C14H21N7O2S (±1.4 kJ/mol):

| isomer | relative enthalpy (kJ/mol) |
| --- | --- |
| CN(c1cccc(N)c1NN)[C@@H]1CC[C@@H](C#N)S[C@]1(NO)C(N)=O | 0.0 |
| CN(c1cccc(N)c1NN)[C@@H]1CC[C@H](C#N)S[C@@]1(NO)C(N)=O | 0.6 |
| CN(c1cccc(N)c1NN)[C@@H]1CC[C@@H](C#N)S[C@@]1(NO)C(N)=O | 4.0 |
| CN(c1cccc(N)c1NN)[C@@H]1CC[C@H](C#N)S[C@]1(NO)C(N)=O | 12.9 |